Distorted molecules: computed positions (Å) and forces (eV/Å, ±0.009); atoms in the order of the SMILES, hydrogens last

CS(=O)(=O)C[C@H](C#N)C(F)(F)F:

Energy above the relaxed shape: 7.654 eV

atom  x (Å)   y (Å)   z (Å)   Fx (eV/Å)  Fy (eV/Å)  Fz (eV/Å)
C1    -1.250  -1.330  1.661   -0.187     -5.281     -0.252
S2    -1.209  0.176   0.979   10.891     6.131      20.061
O3    -1.303  1.047   2.411   0.843      -3.055     -5.448
O4    -2.201  0.389   0.221   -13.905    2.369      -12.808
C5    0.336   0.858   0.403   -0.294     -21.898    -1.336
C6    0.449   0.410   -0.997  -1.610     -4.092     -0.885
C7    0.402   -1.177  -1.103  0.132      5.758      0.294
N8    0.349   -2.257  -1.433  -0.108     -3.312     -0.632
C9    1.611   0.874   -1.712  1.620      5.891      10.571
F10   1.740   0.741   -2.839  0.390      -2.528     -12.444
F11   1.419   2.308   -1.518  0.365      -0.861     0.004
F12   2.813   0.642   -1.141  -0.404     -0.536     0.857
H13   -1.116  -2.014  0.795   0.093      -0.271     0.591
H14   -2.276  -1.679  2.094   1.620      1.683      -0.823
H15   -0.481  -1.546  2.399   0.007      0.376      -0.116
H16   0.491   1.676   0.541   2.509      16.812     3.483
H17   1.124   0.040   0.950   -1.712     2.904      -0.781
H18   -0.402  0.773   -1.560  -0.252     -0.090     -0.336

CC(=O)N[C@H]1CCC=C[C@@H]1P(C)C:

Energy above the relaxed shape: 0.602 eV

atom  x (Å)   y (Å)   z (Å)   Fx (eV/Å)  Fy (eV/Å)  Fz (eV/Å)
C1    -3.294  0.929   -1.759  -2.843     3.209      -0.247
C2    -2.153  0.145   -1.493  3.392      -2.347     0.648
O3    -2.194  -1.081  -1.446  -0.221     0.065      0.044
N4    -0.956  0.783   -1.296  -0.157     -0.094     -0.402
C5    0.276   0.107   -0.947  -0.319     -1.558     -0.176
C6    1.529   0.857   -1.347  -2.212     2.172      -0.659
C7    1.540   2.215   -0.618  2.046      -0.157     0.323
C8    1.239   2.076   0.849   -0.307     0.267      -0.180
C9    0.636   1.002   1.354   -0.095     0.166      1.730
C10   0.283   -0.177  0.563   -1.613     -1.644     -0.267
P11   1.339   -1.664  0.915   1.568      0.638      0.461
C12   0.255   -3.011  0.487   -1.888     -0.784     -0.189
C13   1.205   -1.751  2.762   0.756      1.969      -0.763
H14   -3.952  1.023   -0.877  0.302      -0.386     -0.232
H15   -3.888  0.514   -2.558  -0.096     -0.306     -0.136
H16   -3.092  1.986   -2.030  0.189      -0.580     0.051
H17   -0.937  1.768   -1.295  -0.122     0.997      -0.009
H18   0.267   -0.850  -1.510  -0.122     0.420      0.453
H19   1.520   1.019   -2.441  0.247      -0.171     0.488
H20   2.354   0.303   -1.038  1.450      -1.034     0.331
H21   2.567   2.653   -0.706  -0.678     -0.281     -0.014
H22   0.914   2.957   -1.076  -0.601     0.323      -0.304
H23   1.457   2.907   1.508   0.051      0.053      -0.101
H24   0.388   0.958   2.448   0.362      0.138      -1.137
H25   -0.756  -0.551  0.834   0.893      0.597      -0.230
H26   -0.692  -2.944  1.089   0.619      -0.113     -0.567
H27   -0.037  -2.988  -0.588  0.265      -0.048     0.762
H28   0.712   -3.985  0.722   0.009      0.400      -0.181
H29   1.584   -2.680  3.076   0.493      -1.216     0.455
H30   1.835   -0.933  3.210   -0.731     -0.812     -0.350
H31   0.177   -1.655  3.046   -0.638     0.118      0.400